Geometry, calculated (isolated molecules, Å, at the energy minimum):

**O=C(Oc1ccc(Cc2ccccc2)cc1)N1CCCC1, C18H19NO2**

40
O=C(Oc1ccc(Cc2ccccc2)cc1)N1CCCC1 C18H19NO2
C 0.4932 0.3625 -0.4219
C -4.4905 -1.9838 2.4084
C -2.2386 -0.0635 -0.7644
C -4.2822 -1.2600 0.1083
C -3.9461 -1.1305 1.4569
C -5.3774 -2.9858 2.0256
C -0.3940 1.3895 -0.1435
H -3.2453 -0.3630 1.7588
C -3.7161 -0.3112 -0.9249
C 2.5084 1.5628 -0.7231
H 4.5335 2.7326 -1.9252
C 4.4504 0.4854 0.4220
H -5.4326 -2.3832 -1.3084
O 1.8567 0.4787 -0.1936
H -3.9158 -0.7168 -1.9183
C 0.0407 -0.8714 -0.8669
H 6.5914 0.2768 0.8007
C 5.8492 1.0550 0.6408
H -6.3974 -3.9056 0.3764
N 3.8033 1.5346 -0.3627
H -0.0282 2.3479 0.1891
C -5.7143 -3.1269 0.6851
H 5.8470 1.7100 1.5128
H 0.7577 -1.6525 -1.0749
C 6.0929 1.8768 -0.6249
H 3.9109 0.3045 1.3483
H -1.6771 -2.0455 -1.3674
H -5.7970 -3.6526 2.7654
O 1.9892 2.4087 -1.4128
C 4.7383 2.5307 -0.8766
H -4.2194 -1.8699 3.4487
H 4.6355 3.4682 -0.3262
C -1.7558 1.1655 -0.3225
H -4.2450 0.6427 -0.8653
C -5.1682 -2.2683 -0.2649
H 4.4827 -0.4498 -0.1411
H -2.4533 1.9667 -0.1144
C -1.3214 -1.0801 -1.0307
H 6.3423 1.2149 -1.4549
H 6.8924 2.6057 -0.5175

Rotational constants (GHz): 1.064, 0.102, 0.098

**O=C(Oc1ccc(Cl)[nH]1)c1ccc2c(c1)[C@@H]1CCC[C@@H]1CN2, C17H17ClN2O2**

39
O=C(Oc1ccc(Cl)[nH]1)c1ccc2c(c1)[C@@H]1CCC[C@@H]1CN2 C17H17ClN2O2
C 2.7481 0.0673 5.8772
H -2.2832 1.0606 -3.1807
H -2.9411 -0.3054 -4.0872
C 2.0192 -0.0230 3.7954
C -2.2398 -0.4756 1.5719
H -3.9277 -0.4584 -1.9512
C -0.8449 -0.3193 -0.8565
C -0.1901 0.1047 -4.5729
C -0.1729 -0.2492 0.3572
H 0.1779 -0.6164 -5.3000
O -0.7130 -0.3212 3.9474
H -0.8824 0.7624 -5.1024
C -0.1647 -0.2498 2.8714
O 1.1743 -0.0911 2.7219
Cl 2.6116 0.0805 7.5783
H 0.6674 -0.1133 5.3988
C 0.5397 1.1019 -2.4890
H 4.8697 0.2074 5.4057
N -2.9342 -0.5922 -2.0347
H 3.9664 0.0991 2.8253
H -4.0002 -0.6755 0.3749
H -0.2202 1.8816 -2.3965
C -0.0786 -0.2602 -2.1511
H 0.9035 -0.1431 0.3552
H -2.7617 -0.5329 2.5160
C -2.9247 -0.5519 0.3781
C -0.9195 -0.5861 -3.3984
C 3.8512 0.1296 5.0722
H 1.1330 1.8618 -4.4630
C -2.3276 -0.0359 -3.2282
C -0.8504 -0.3204 1.5733
H 0.7411 -0.9833 -2.0943
C -2.2420 -0.4732 -0.8460
H -0.9964 -1.6643 -3.5385
H 1.3647 1.3662 -1.8286
C 0.9569 0.9206 -3.9461
H 1.8851 0.3482 -3.9838
C 3.3818 0.0721 3.7266
N 1.6238 -0.0224 5.1023

Rotational constants (GHz): 0.684, 0.098, 0.087

**O=C(Oc1ccc(Cl)[nH]1)c1ccc2c(c1)[C@@H]1CCC[C@H]1CN2, C17H17ClN2O2**

39
O=C(Oc1ccc(Cl)[nH]1)c1ccc2c(c1)[C@@H]1CCC[C@H]1CN2 C17H17ClN2O2
H -2.8149 -3.0436 -0.2865
C 0.6408 6.3715 -1.8620
N -1.9881 -2.7926 0.2219
C 1.1355 -4.3788 1.7665
C 1.9568 -2.0492 1.5609
H -2.2765 1.3263 -1.6544
C -1.7215 0.6445 -1.0283
C -0.5153 1.0533 -0.4534
O 1.0868 2.7894 -0.1754
O -0.7341 3.1449 -1.4702
C -0.4132 4.4326 -1.7974
C -2.2028 -0.6301 -0.8035
C -1.4949 -1.5318 0.0071
H -1.6033 -3.9601 1.9363
C 0.2167 -3.5281 0.8990
C 0.0515 2.3904 -0.6595
H -1.4595 -4.7961 0.3891
H 2.3740 -1.8386 0.5743
H -0.7332 7.3709 -3.2241
C 0.1914 0.1565 0.3523
C 2.3619 -3.4666 2.0326
H 2.3030 -1.2692 2.2363
Cl 1.8664 7.4955 -1.4777
H 0.6291 -4.6149 2.7049
C -0.4543 6.4928 -2.6713
C -1.1365 5.2411 -2.6304
C -0.2790 -1.1199 0.5973
N 0.6711 5.1137 -1.3232
H 0.5753 -3.5346 -0.1366
C -1.2581 -3.8551 0.9021
H 1.1267 0.4811 0.7882
H -2.0413 4.9687 -3.1421
H 2.6181 -3.4685 3.0906
H 0.0117 -2.1039 2.4616
H 1.3570 4.7142 -0.7063
H 1.4090 -5.3222 1.2971
C 0.4377 -2.1223 1.4487
H -3.1337 -0.9439 -1.2583
H 3.2399 -3.8176 1.4939

Rotational constants (GHz): 0.729, 0.093, 0.083

**O=C(Oc1ccc(Cl)cc1)[C@@H]1CCC[C@@H]1Br, C12H12BrClO2**

28
O=C(Oc1ccc(Cl)cc1)[C@@H]1CCC[C@@H]1Br C12H12BrClO2
C -2.3711 1.8522 -2.5504
Br 0.0112 2.6930 -0.4227
O 0.7334 -0.8066 -1.3411
H 0.0907 -2.7317 2.1973
C 2.1850 -2.7119 2.7058
H 2.1483 -3.6003 3.3180
C -1.5685 0.5326 -2.4597
H -0.5871 0.6321 -2.9166
C 3.3845 -2.0364 2.5349
H 2.3472 0.4864 0.5288
C -0.1174 -0.4338 -0.5875
C 3.4607 -0.8894 1.7539
H -3.2604 1.7549 -3.1686
H -3.6580 1.7304 -0.8051
O -0.0620 -0.5868 0.7662
H -2.8386 3.2885 -0.9356
Cl 4.8126 -2.6286 3.3141
H 4.4054 -0.3806 1.6364
C 1.1188 -1.0853 1.3077
C 2.3157 -0.4060 1.1363
C -1.6151 1.6022 -0.2770
C 1.0400 -2.2300 2.0813
H -1.8035 1.5338 0.7882
H -2.0722 -0.2945 -2.9545
C -1.4047 0.2513 -0.9604
C -2.7269 2.2204 -1.1034
H -1.7531 2.6338 -2.9873
H -2.2151 -0.3896 -0.5986

Rotational constants (GHz): 0.970, 0.159, 0.147